## Reaction thermochemistry, computed (isolated molecules, 298.15 K, from a machine-learned potential, ±0.04 eV)

| reaction | heat of reaction (eV) | Gibbs energy of reaction (eV) |
| --- | --- | --- |
| O=Cc1cccc2cc(C(=O)O)[nH]c12 + O[N+](=O)[O-] = O=Cc1cc([N+](=O)[O-])cc2cc(C(=O)O)[nH]c12 + O | -1.305 | -1.245 |
| O=Cc1cccc2cc(C(=O)O)[nH]c12 + CN = CN=Cc1cccc2cc(C(=O)O)[nH]c12 + O | -0.278 | -0.219 |
| O=Cc1cccc2cc(C(F)(F)F)[nH]c12 + O[N+](=O)[O-] = O=Cc1ccc([N+](=O)[O-])c2cc(C(F)(F)F)[nH]c12 + O | -1.249 | -1.185 |
| O=Cc1cccc2cc(C(F)(F)F)[nH]c12 + [H][H] = OCc1cccc2cc(C(F)(F)F)[nH]c12 | -0.557 | -0.196 |
| O=Cc1cccc2cc(C3CC3)[nH]c12 + CO = COC(O)c1cccc2cc(C3CC3)[nH]c12 | -0.201 | 0.336 |
| O=Cc1cccc2cc(C3CC3)[nH]c12 + O = OC(O)c1cccc2cc(C3CC3)[nH]c12 | 0.010 | 0.493 |
| O=Cc1cccc2cc(CO)[nH]c12 + C = CO + Cc1cc2cccc(C=O)c2[nH]1 | 0.184 | 0.095 |
| O=Cc1cccc2cc(CO)[nH]c12 + O = OCc1cc2cccc(C(O)O)c2[nH]1 | -0.007 | 0.473 |
| O=Cc1cccc2cc(Cc3ccccc3)[nH]c12 + [H][H] = OCc1cccc2cc(Cc3ccccc3)[nH]c12 | -0.494 | -0.131 |
| O=Cc1cccc2cc(Cc3ccccc3)[nH]c12 + C = Cc1cc2cccc(C=O)c2[nH]1 + Cc1ccccc1 | 0.115 | -0.046 |
| O=Cc1cccc2cc(Cl)[nH]c12 + O[N+](=O)[O-] = O=Cc1cc([N+](=O)[O-])cc2cc(Cl)[nH]c12 + O | -1.319 | -1.258 |
| O=Cc1cccc2cc(Cl)[nH]c12 + [H][H] = OCc1cccc2cc(Cl)[nH]c12 | -0.506 | -0.145 |